**Conformers, computed (isolated molecules, atoms numbered as in the SMILES, hydrogens last, ±0.004 eV)**

C[S@](=O)[C@@H]1C=CCC1

conformer	shape	relative energy (eV)
1	C1-S2-C4-C5 -68°	0.000
2	C1-S2-C4-C5 57°	0.016
3	C1-S2-C4-C5 -71°	0.058

18
C[S@](=O)[C@@H]1C=CCC1 conformer 1, 0.000 eV
C 2.373 -0.184 1.151
S 1.457 0.753 -0.078
O 1.646 2.183 0.267
C -0.214 0.293 0.506
C -0.480 -1.166 0.271
C -1.208 -1.350 -0.834
C -1.579 -0.045 -1.486
C -1.244 0.989 -0.396
H 2.068 0.153 2.140
H 2.193 -1.248 1.018
H 3.425 0.038 0.989
H -0.250 0.620 1.546
H -0.087 -1.953 0.898
H -1.484 -2.315 -1.234
H -2.626 -0.008 -1.784
H -0.984 0.109 -2.389
H -0.877 1.938 -0.783
H -2.132 1.193 0.200

18
C[S@](=O)[C@@H]1C=CCC1 conformer 2, 0.016 eV
C 1.342 1.435 -0.578
S 2.018 0.009 0.279
O 2.825 -0.734 -0.719
C 0.468 -0.939 0.509
C -0.233 -1.226 -0.781
C -1.402 -0.586 -0.854
C -1.685 0.238 0.371
C -0.574 -0.185 1.355
H 0.679 1.989 0.083
H 2.200 2.051 -0.839
H 0.825 1.106 -1.477
H 0.841 -1.840 0.997
H 0.204 -1.844 -1.550
H -2.069 -0.623 -1.704
H -2.679 0.051 0.778
H -1.642 1.304 0.132
H -0.140 0.657 1.895
H -0.978 -0.865 2.103

18
C[S@](=O)[C@@H]1C=CCC1 conformer 3, 0.058 eV
C -2.198 1.020 -1.329
S -0.431 0.816 -1.576
O -0.280 -0.010 -2.799
C -0.132 -0.296 -0.174
C -0.251 0.369 1.169
C 0.814 0.121 1.933
C 1.814 -0.766 1.245
C 1.334 -0.769 -0.219
H -2.389 1.538 -0.392
H -2.667 0.038 -1.345
H -2.558 1.618 -2.162
H -0.845 -1.116 -0.305
H -1.119 0.931 1.482
H 0.931 0.467 2.950
H 1.786 -1.767 1.682
H 2.837 -0.406 1.345
H 1.433 -1.734 -0.707
H 1.921 -0.053 -0.796

CO[C@H]1CO[C@H](CN)[C@H]1O[C@@H](C)COC(=O)Nc1nnon1

conformer	shape	relative energy (eV)
1	C1-O2-C3-C4 80°; O5-C6-C7-N8 -58°; C6-C7-N8-H32 -70°; C6-C9-O10-C11 -180°; C9-O10-C11-C12 81°; hydrogen bond N17-H···O2 1.93 Å	0.000
2	C1-O2-C3-C4 82°; O5-C6-C7-N8 61°; C6-C7-N8-H32 -53°; C6-C9-O10-C11 -175°; C9-O10-C11-C12 134°	0.038
3	C1-O2-C3-C4 64°; O5-C6-C7-N8 59°; C6-C7-N8-H32 -58°; C6-C9-O10-C11 -164°; C9-O10-C11-C12 105°	0.052
4	C1-O2-C3-C4 81°; O5-C6-C7-N8 -56°; C6-C7-N8-H32 49°; C6-C9-O10-C11 65°; C9-O10-C11-C12 109°	0.124
5	C1-O2-C3-C4 -57°; O5-C6-C7-N8 -54°; C6-C7-N8-H32 -57°; C6-C9-O10-C11 -164°; C9-O10-C11-C12 -69°; hydrogen bond N8-H···O16 2.16 Å	0.131

CO[C@H]1CO[C@H](CN)[C@@H]1O[C@@H](C)COC(=O)Nc1nnon1

conformer	shape	relative energy (eV)
1	C1-O2-C3-C4 74°; O5-C6-C7-N8 -69°; C6-C7-N8-H32 160°; C6-C9-O10-C11 164°; C9-O10-C11-C12 156°	0.000
2	C1-O2-C3-C4 72°; O5-C6-C7-N8 -59°; C6-C7-N8-H32 54°; C6-C9-O10-C11 157°; C9-O10-C11-C12 122°	0.018
3	C1-O2-C3-C4 168°; O5-C6-C7-N8 176°; C6-C7-N8-H32 175°; C6-C9-O10-C11 113°; C9-O10-C11-C12 80°	0.096
4	C1-O2-C3-C4 69°; O5-C6-C7-N8 67°; C6-C7-N8-H32 -179°; C6-C9-O10-C11 170°; C9-O10-C11-C12 150°	0.108
5	C1-O2-C3-C4 172°; O5-C6-C7-N8 -53°; C6-C7-N8-H32 71°; C6-C9-O10-C11 114°; C9-O10-C11-C12 154°	0.140

C=C(/C=C/Br)C(=O)O

conformer	shape	relative energy (eV)
1	C1-C2-C3-C4 180°; C1-C2-C6-O7 -179°; C2-C6-O8-H13 -180°	0.000
2	C1-C2-C3-C4 -34°; C1-C2-C6-O7 -174°; C2-C6-O8-H13 -180°	0.060
3	C1-C2-C3-C4 180°; C1-C2-C6-O7 1°; C2-C6-O8-H13 -180°	0.073
4	C1-C2-C3-C4 -38°; C1-C2-C6-O7 3°; C2-C6-O8-H13 180°	0.079
5	C1-C2-C3-C4 177°; C1-C2-C6-O7 -143°; C2-C6-O8-H13 8°	0.229

13
C=C(/C=C/Br)C(=O)O conformer 1, 0.000 eV
C -1.322 0.939 0.864
C -0.354 0.237 0.251
C 0.069 0.602 -1.101
C 1.013 0.009 -1.835
Br 1.419 0.631 -3.563
C 0.284 -0.908 0.959
O 1.166 -1.598 0.515
O -0.229 -1.117 2.188
H -1.791 1.772 0.360
H -1.651 0.693 1.860
H -0.459 1.447 -1.525
H 1.600 -0.835 -1.521
H 0.255 -1.871 2.546

13
C=C(/C=C/Br)C(=O)O conformer 2, 0.060 eV
C 0.946 1.186 -0.249
C 0.272 0.032 -0.157
C -1.191 -0.068 -0.069
C -1.924 0.843 0.569
Br -3.797 0.751 0.656
C 0.987 -1.273 -0.177
O 0.431 -2.342 -0.203
O 2.328 -1.153 -0.172
H 0.420 2.128 -0.302
H 2.024 1.198 -0.284
H -1.658 -0.936 -0.515
H -1.510 1.690 1.094
H 2.672 -2.055 -0.190

13
C=C(/C=C/Br)C(=O)O conformer 3, 0.073 eV
C 1.872 -0.297 -0.555
C 0.580 -0.167 -0.210
C 0.142 1.033 0.506
C -1.084 1.351 0.927
Br -1.399 2.966 1.839
C -0.307 -1.305 -0.606
O 0.074 -2.289 -1.183
O -1.599 -1.142 -0.259
H 2.588 0.474 -0.311
H 2.209 -1.176 -1.081
H 0.941 1.737 0.707
H -1.965 0.751 0.796
H -2.052 -1.937 -0.569

13
C=C(/C=C/Br)C(=O)O conformer 4, 0.079 eV
C -1.569 -0.638 0.048
C -0.364 -0.099 0.272
C 0.415 0.624 -0.745
C 0.434 0.234 -2.018
Br 1.370 1.174 -3.348
C 0.198 -0.236 1.648
O -0.326 -0.830 2.554
O 1.382 0.394 1.780
H -2.069 -1.179 0.837
H -2.058 -0.531 -0.908
H 0.997 1.478 -0.430
H -0.069 -0.647 -2.385
H 1.657 0.255 2.695

C=C(/C=C\Br)C(=O)O

conformer	shape	relative energy (eV)
1	C1-C2-C3-C4 30°; C1-C2-C6-O7 174°; C2-C6-O8-H13 180°	0.000
2	C1-C2-C3-C4 40°; C1-C2-C6-O7 -4°; C2-C6-O8-H13 -180°	0.030
3	C1-C2-C3-C4 -36°; C1-C2-C6-O7 -147°; C2-C6-O8-H13 9°	0.231
4	C1-C2-C3-C4 -58°; C1-C2-C6-O7 -16°; C2-C6-O8-H13 -5°	0.253

13
C=C(/C=C\Br)C(=O)O conformer 1, 0.000 eV
C -0.646 -1.072 0.846
C -0.264 -0.042 0.076
C 1.018 0.662 0.145
C 2.223 0.214 0.501
Br 2.662 -1.539 1.024
C -1.211 0.533 -0.920
O -0.988 1.522 -1.573
O -2.365 -0.154 -1.028
H 0.003 -1.475 1.607
H -1.624 -1.509 0.720
H 0.990 1.692 -0.190
H 3.089 0.855 0.486
H -2.886 0.312 -1.693

13
C=C(/C=C\Br)C(=O)O conformer 2, 0.030 eV
C -1.267 -0.703 -0.829
C -0.107 -0.296 -0.300
C 0.175 1.065 0.170
C -0.626 1.898 0.836
Br -2.381 1.531 1.405
C 0.989 -1.306 -0.230
O 0.889 -2.462 -0.549
O 2.142 -0.783 0.238
H -2.100 -0.028 -0.949
H -1.368 -1.728 -1.155
H 1.175 1.439 -0.014
H -0.301 2.881 1.134
H 2.779 -1.508 0.242

13
C=C(/C=C\Br)C(=O)O conformer 3, 0.231 eV
C 0.072 1.163 0.868
C 0.153 0.278 -0.135
C -0.878 -0.699 -0.493
C -1.704 -1.386 0.297
Br -1.788 -1.295 2.175
C 1.306 0.316 -1.097
O 1.199 0.007 -2.251
O 2.491 0.732 -0.606
H -0.789 1.203 1.515
H 0.844 1.903 1.030
H -0.934 -0.928 -1.550
H -2.403 -2.102 -0.103
H 2.431 0.809 0.350

13
C=C(/C=C\Br)C(=O)O conformer 4, 0.253 eV
C 0.187 1.116 1.311
C -0.250 0.466 0.229
C -0.241 -1.002 0.100
C 0.810 -1.816 0.196
Br 2.575 -1.259 0.510
C -0.794 1.280 -0.910
O -1.113 2.431 -0.820
O -0.898 0.631 -2.090
H 0.588 0.583 2.160
H 0.134 2.194 1.341
H -1.192 -1.484 -0.109
H 0.721 -2.886 0.092
H -0.526 -0.254 -2.010

CCC[C@H](C(C)=O)C(=O)NCOC

conformer	shape	relative energy (eV)
1	C1-C2-C3-C4 61°; C2-C3-C4-C5 -176°; C3-C4-C5-C6 104°; C3-C4-C8-O9 -96°; C4-C8-N10-C11 -180°; hydrogen bond N10-H···O7 2.01 Å	0.000
2	C1-C2-C3-C4 62°; C2-C3-C4-C5 -174°; C3-C4-C5-C6 -44°; C3-C4-C8-O9 28°; C4-C8-N10-C11 -179°	0.046
3	C1-C2-C3-C4 178°; C2-C3-C4-C5 -178°; C3-C4-C5-C6 107°; C3-C4-C8-O9 -101°; C4-C8-N10-C11 -169°; hydrogen bond N10-H···O7 2.05 Å	0.072
4	C1-C2-C3-C4 62°; C2-C3-C4-C5 -83°; C3-C4-C5-C6 143°; C3-C4-C8-O9 -117°; C4-C8-N10-C11 171°; hydrogen bond N10-H···O7 2.29 Å	0.102
5	C1-C2-C3-C4 63°; C2-C3-C4-C5 53°; C3-C4-C5-C6 64°; C3-C4-C8-O9 -49°; C4-C8-N10-C11 -174°; hydrogen bond N10-H···O7 1.89 Å	0.142